# Computed reaction enthalpies from bond strengths (gas phase, 298.15 K, bond dissociation enthalpies in kcal/mol, ±0.6 kcal/mol)

CC=CC(=O)OCc1ccc(Cl)cc1 + S → CC=CC(=O)S + OCc1ccc(Cl)cc1: ΔH 12.2 kcal/mol
  broken: C-O in CC=CC(=O)OCc1ccc(Cl)cc1 99.4, S-H in S 90.9
  formed: C-S in CC=CC(=O)S 73.6, O-H in OCc1ccc(Cl)cc1 104.5